Calculated positions (Å), displacements from the relaxed shape (Å), forces (eV/Å, ±0.009) and work on the way back, half of force times distance (eV), distorted molecules. Atoms in the order of the SMILES, hydrogens last

# O=[N+]([O-])c1ccc([C@@H]2C[C@H]2Cl)cc1

atom x y z dx dy dz Fx Fy Fz work
O1 -1.974 0.947 3.770 -0.001 -0.036 -0.060 -0.230 1.316 1.561 0.070
N2 -1.733 -0.178 3.405 0.053 -0.057 0.066 2.330 7.617 -6.261 0.362
O3 -2.059 -1.151 3.819 0.083 0.026 -0.021 -3.111 -9.237 5.368 0.306
C4 -1.106 -0.250 2.056 -0.024 -0.069 0.002 -0.917 8.367 3.586 0.274
C5 -0.936 -1.332 1.503 -0.095 0.085 0.026 3.744 -8.615 -7.564 0.642
C6 -0.211 -1.489 0.207 -0.035 -0.028 -0.054 -2.233 4.906 3.554 0.126
C7 0.190 -0.358 -0.434 -0.054 -0.067 -0.058 2.132 4.630 -2.152 0.150
C8 0.958 -0.349 -1.822 0.014 0.036 -0.145 -2.755 -3.727 4.016 0.378
C9 1.971 0.600 -2.153 -0.009 -0.039 -0.060 -4.002 6.215 5.318 0.263
C10 0.628 0.646 -2.826 -0.026 0.031 -0.064 3.843 -3.656 -2.317 0.032
Cl11 0.591 0.051 -4.497 0.047 0.000 -0.083 -0.443 0.661 0.456 0.029
C12 0.060 1.013 0.127 0.078 0.075 -0.111 -3.819 -4.029 4.540 0.552
C13 -0.757 0.936 1.462 -0.075 -0.066 0.010 3.881 4.499 -4.062 0.314
H14 -1.151 -2.257 1.882 0.017 0.056 -0.097 -0.884 -1.903 1.489 0.133
H15 0.025 -2.351 -0.218 0.004 0.067 -0.015 0.527 -3.951 -1.381 0.121
H16 1.062 -1.402 -2.067 -0.062 -0.011 -0.039 0.407 0.272 -0.759 -0.001
H17 2.724 0.236 -2.574 -0.100 -0.037 0.084 6.167 -2.529 -3.845 0.423
H18 2.208 1.492 -1.357 0.020 0.038 0.057 -0.579 -2.350 -2.123 0.111
H19 0.047 1.333 -2.455 0.108 -0.062 0.096 -3.501 3.826 0.716 0.273
H20 0.379 1.989 -0.248 0.080 0.128 -0.017 -0.119 -0.674 -0.024 0.048
H21 -0.809 1.961 1.927 0.080 0.017 -0.009 -0.439 -1.638 -0.113 0.031

Sum of the work: 4.638 eV. Energy above the relaxed shape: 4.544 eV

# CS[C@@H]1CCC=C[C@@H]1C(C)=O

atom x y z dx dy dz Fx Fy Fz work
C1 0.360 -2.929 -0.974 0.245 0.078 0.045 -9.933 8.155 -0.602 0.912
S2 0.354 -1.412 -1.814 -0.013 -0.013 -0.023 1.239 1.962 0.307 0.024
C3 -0.562 -0.209 -0.537 0.035 0.138 0.136 -2.328 -8.519 -3.296 0.853
C4 -0.675 1.001 -1.157 -0.082 -0.072 0.070 3.702 7.877 3.522 0.312
C5 -1.506 2.054 -0.341 0.004 0.083 0.063 -7.277 -22.492 4.650 0.801
C6 -1.304 1.703 1.264 0.010 -0.072 0.195 -6.811 11.958 -6.138 1.063
C7 -0.781 0.714 1.645 -0.089 -0.006 0.046 6.270 -11.868 8.829 0.040
C8 -0.119 -0.454 0.813 0.012 -0.032 0.022 -5.629 2.675 0.888 0.067
C9 1.220 -0.430 1.030 -0.167 0.091 0.055 6.736 0.367 0.212 0.540
C10 2.188 0.582 0.629 -0.077 -0.032 0.112 0.104 4.052 -1.327 0.143
O11 1.763 -1.370 1.495 -0.095 0.131 -0.018 0.993 -4.566 2.451 0.368
H12 0.364 -3.106 -0.050 -0.236 -0.048 -0.004 1.353 -0.121 7.605 0.172
H13 0.612 -3.648 -1.421 0.046 0.094 0.259 4.789 -9.739 -7.011 1.256
H14 -0.938 -3.297 -1.064 0.010 -0.075 -0.137 2.770 0.836 0.248 0.034
H15 -1.526 -0.925 -0.727 0.102 -0.212 -0.032 1.319 2.235 0.950 0.185
H16 -0.829 1.119 -2.109 0.084 0.063 0.160 -1.843 -0.565 -5.330 0.522
H17 0.427 1.579 -1.237 0.006 0.106 -0.026 -2.086 -1.547 0.733 0.098
H18 -1.222 2.809 -0.420 0.115 -0.208 0.242 7.306 20.632 -2.684 2.050
H19 -2.588 1.910 -0.502 -0.033 0.141 0.154 0.491 0.392 -0.153 -0.008
H20 -1.808 2.526 1.868 -0.092 -0.006 0.136 1.005 -1.372 -0.446 0.072
H21 -0.621 0.528 3.022 -0.038 -0.118 0.348 -0.523 0.457 -4.247 0.756
H22 -0.475 -1.441 1.041 0.028 -0.088 -0.179 -0.223 -0.115 0.918 0.080
H23 3.296 0.716 0.854 0.054 0.202 -0.125 -1.736 -0.742 1.662 0.226
H24 2.440 0.457 -0.399 0.064 -0.091 0.167 -0.920 -0.213 -1.508 0.146
H25 1.590 1.517 0.700 -0.234 -0.062 -0.058 1.231 0.259 -0.232 0.145

Sum of the work: 10.859 eV. Energy above the relaxed shape: 10.984 eV

# C#CCc1cc(C(=O)O)n[nH]1

atom x y z dx dy dz Fx Fy Fz work
C1 1.765 0.362 3.368 0.134 -0.107 -0.023 -7.101 5.456 -5.811 0.701
C2 0.831 1.098 2.639 -0.117 0.133 0.109 7.788 -6.184 6.644 0.505
C3 0.081 1.451 1.525 -0.042 -0.071 0.065 4.033 4.763 -3.184 0.357
C4 -0.101 0.597 0.418 -0.034 0.039 0.090 -0.655 -2.735 -5.680 0.298
C5 -0.704 0.702 -0.916 0.019 0.021 -0.040 0.888 1.152 2.344 0.026
C6 -0.505 -0.605 -1.510 0.047 -0.037 -0.015 -1.393 3.958 1.494 0.117
C7 -1.122 -0.920 -2.775 -0.077 0.095 0.042 -0.363 -2.294 -4.758 0.195
O8 -1.787 -0.154 -3.442 -0.094 0.163 0.105 1.039 -1.198 1.584 0.063
O9 -0.791 -2.304 -3.454 -0.081 -0.030 -0.313 2.236 2.139 7.304 1.266
N10 0.105 -1.332 -0.622 -0.051 0.074 0.116 0.228 -5.347 -3.908 0.430
N11 0.327 -0.685 0.408 -0.108 0.014 0.049 1.207 2.477 3.865 -0.047
H12 2.330 0.135 4.221 0.099 0.075 0.056 0.449 -0.201 0.687 -0.034
H13 0.569 2.583 0.978 -0.016 0.148 -0.106 -1.103 -2.997 1.727 0.304
H14 -0.843 1.732 1.666 0.007 -0.071 -0.200 -4.793 2.008 2.019 0.290
H15 -1.089 1.684 -1.278 0.161 0.151 -0.011 0.155 -1.418 -0.038 0.094
H16 -0.093 -2.666 -2.329 0.101 -0.024 0.080 -2.543 0.818 -4.531 0.319
H17 0.946 -1.036 1.118 -0.029 0.068 0.013 -0.072 -0.395 0.244 0.011

Sum of the work: 4.897 eV. Energy above the relaxed shape: 5.933 eV